## Electron affinities of radicals, computed (gas phase, 298.15 K, from a machine-learned potential, ±0.5 kcal/mol)

{"radical": "CC=CCO[O]", "anion": "CC=CCO[O-]", "electron_affinity_kcal_per_mol": 29.8}
{"radical": "O=C1[CH]C([N+](=O)[O-])CC=C1", "anion": "O=C1C=CCC([N+](=O)[O-])[CH-]1", "electron_affinity_kcal_per_mol": 59.5}